Bond dissociation enthalpy by substituent, computed (isolated molecules, 298.15 K, machine-learned potential, ±2 kJ/mol):

substituent,molecule,product,bond dissociation enthalpy (kJ/mol)
aminomethyl,NCCOS(=O)(=O)c1ccccc1,NCCOS(=O)(=O)c1[c]cccc1 + [H],480.2
fluoromethyl,O=S(=O)(OCCF)c1ccccc1,O=S(=O)(OCCF)c1[c]cccc1 + [H],480.1
hydroxy,O=S(=O)(OCO)c1ccccc1,O=S(=O)(OCO)c1[c]cccc1 + [H],481.0
2-oxopropyl,CC(=O)CCOS(=O)(=O)c1ccccc1,CC(=O)CCOS(=O)(=O)c1[c]cccc1 + [H],481.5
trimethylsilyl,C[Si](C)(C)COS(=O)(=O)c1ccccc1,C[Si](C)(C)COS(=O)(=O)c1[c]cccc1 + [H],480.2
nitro,O=[N+]([O-])COS(=O)(=O)c1ccccc1,O=[N+]([O-])COS(=O)(=O)c1[c]cccc1 + [H],481.2
acetoxy,CC(=O)OCOS(=O)(=O)c1ccccc1,CC(=O)OCOS(=O)(=O)c1[c]cccc1 + [H],483.1
4-methylphenyl,Cc1ccc(COS(=O)(=O)c2ccccc2)cc1,Cc1ccc(COS(=O)(=O)c2[c]cccc2)cc1 + [H],479.9
4-chlorophenyl,O=S(=O)(OCc1ccc(Cl)cc1)c1ccccc1,O=S(=O)(OCc1ccc(Cl)cc1)c1[c]cccc1 + [H],479.9
isopropenyl,C=C(C)COS(=O)(=O)c1ccccc1,C=C(C)COS(=O)(=O)c1[c]cccc1 + [H],480.3
propargyl,C#CCCOS(=O)(=O)c1ccccc1,C#CCCOS(=O)(=O)c1[c]cccc1 + [H],480.6
phenoxy,O=S(=O)(OCOc1ccccc1)c1ccccc1,O=S(=O)(OCOc1ccccc1)c1[c]cccc1 + [H],480.1

substituent,molecule,product,bond dissociation enthalpy (kJ/mol)
hydroxymethyl,CC(CO)CCC(C)(C)C,[CH3] + CC(C)(C)CC[CH]CO,371.0
acetamido,CC(=O)NC(C)CCC(C)(C)C,CC(=O)N[CH]CCC(C)(C)C + [CH3],352.4
phosphono,CC(CCC(C)(C)C)P(=O)(O)O,[CH3] + CC(C)(C)CC[CH]P(=O)(O)O,367.5
methoxy,COC(C)CCC(C)(C)C,CO[CH]CCC(C)(C)C + [CH3],361.0
acetoxy,CC(=O)OC(C)CCC(C)(C)C,CC(=O)O[CH]CCC(C)(C)C + [CH3],377.1
ethynyl,C#CC(C)CCC(C)(C)C,C#C[CH]CCC(C)(C)C + [CH3],328.6
azidocarbonyl,CC(CCC(C)(C)C)C(=O)N=[N+]=[N-],[CH3] + CC(C)(C)CC[CH]C(=O)N=[N+]=[N-],341.9
formyl,CC(C=O)CCC(C)(C)C,[CH3] + CC(C)(C)CC[CH]C=O,332.1
dimethylamino,CC(CCC(C)(C)C)N(C)C,[CH3] + CN(C)[CH]CCC(C)(C)C,337.6
cyano,CC(C#N)CCC(C)(C)C,[CH3] + CC(C)(C)CC[CH]C#N,345.1
methylsulfonyl,CC(CCC(C)(C)C)S(C)(=O)=O,[CH3] + CC(C)(C)CC[CH]S(C)(=O)=O,375.4
vinyl,C=CC(C)CCC(C)(C)C,C=C[CH]CCC(C)(C)C + [CH3],313.6

substituent,molecule,product,bond dissociation enthalpy (kJ/mol)
carboxymethyl,NC(CC=O)CC(=O)O,[NH2] + O=CC[CH]CC(=O)O,370.5
4-fluorophenyl,NC(CC=O)c1ccc(F)cc1,[NH2] + O=CC[CH]c1ccc(F)cc1,321.8
H,NCCC=O,[NH2] + [CH2]CC=O,362.3
methylsulfonyl,CS(=O)(=O)C(N)CC=O,CS(=O)(=O)[CH]CC=O + [NH2],373.4
allyl,C=CCC(N)CC=O,C=CC[CH]CC=O + [NH2],363.6
phenyl,NC(CC=O)c1ccccc1,[NH2] + O=CC[CH]c1ccccc1,319.2
hydroxy,NC(O)CC=O,[NH2] + O=CC[CH]O,371.4
cyanomethyl,N#CCC(N)CC=O,N#CC[CH]CC=O + [NH2],368.2